**Computed reaction energies (gas phase, 298.15 K, ±0.6 kcal/mol)**

reaction: type; reaction enthalpy (kcal/mol)
O=C1NC(=O)C(S)(Cl)C1Br + Cl → O=C1NC(=O)C(Br)C1S + ClCl: reverse of the chlorination of a saturated carbon; 22.8
O=C1C=C(S)C(=O)N1 + Br → O=C1NC(=O)C(Br)C1S: reverse of the loss of hydrogen bromide; -7.1
NC1C(=O)NC(=O)C1S + Br → O=C1NC(=O)C(Br)C1S + N: reverse of the exchange of bromine for amino; 0.5
O=C1NC(=O)C(Cl)(Br)C1S + Cl → O=C1NC(=O)C(Br)C1S + ClCl: reverse of the chlorination of a saturated carbon; 22.5